Calculated enthalpies of isomers (isolated molecules, 298.15 K)

**C6H9NO3 (±0.2 kcal/mol)**

| isomer | enthalpy above the lowest of these (kcal/mol) |
| --- | --- |
| NC(=O)/C=C/C(=O)CCO | 0.0 |
| NC(=O)/C=C\C(=O)CCO | 2.6 |

**C19H20N2O (±0.9 kcal/mol)**

| isomer | enthalpy above the lowest of these (kcal/mol) |
| --- | --- |
| C#Cc1cc2cccc(C)c2c(C(=O)NC2CCCCC2)n1 | 0.0 |
| C(#C[C@@H]1CCCC[C@@H]2c3ccccc3C[C@@H]2C1)c1ncon1 | 44.1 |
| CN(c1ccncc1)c1cccc(CCO)c1C#CC1CC1 | 44.5 |

**C4H4N4O2S (±0.2 kcal/mol)**

| isomer | enthalpy above the lowest of these (kcal/mol) |
| --- | --- |
| O/N=C\c1snnc1/C=N/O | 0.0 |
| O/N=C/c1nnsc1/C=N/O | 0.8 |
| O/N=C\c1nnsc1/C=N/O | 3.7 |